## Reaction enthalpies from bond strengths, calculated (gas phase, 298.15 K, bond dissociation enthalpies in kcal/mol, machine-learned potential, ±0.5 kcal/mol)

methyl phosphate (COP(=O)(O)O) + hydrogen peroxide (OO) → water (O) + O=P(O)(O)OCO: ΔH -70.9 kcal/mol
  broken: H-C in methyl phosphate (COP(=O)(O)O) 100.1, O-O in hydrogen peroxide (OO) 50.1
  formed: H-O in water (O) 118.6, C-O in O=P(O)(O)OCO 102.5